## Electron affinities of radicals (calculated, gas phase, 298.15 K, ±0.6 kcal/mol)

radical: anion, electron affinity (kcal/mol)
CC(=O)Oc1cccc(C(=O)O[CH]C(N)=O)c1: CC(=O)Oc1cccc(C(=O)O[CH-]C(N)=O)c1, 42.0
CC(=O)Oc1cccc(C(=O)O[CH]C(=O)O)c1: CC(=O)Oc1cccc(C(=O)O[CH-]C(=O)O)c1, 48.3
CC(=O)Oc1cccc(C(=O)O[CH]C=O)c1: CC(=O)Oc1cccc(C(=O)O[CH-]C=O)c1, 50.3
[CH2]C(=O)OCOC(=O)c1ccccc1: [CH2-]C(=O)OCOC(=O)c1ccccc1, 50.4
[CH2]C(=O)OCOC(=O)c1cccc(OC(C)=O)c1: [CH2-]C(=O)OCOC(=O)c1cccc(OC(C)=O)c1, 51.3
CC(=O)Oc1cccc(C(=O)OCC[O])c1: CC(=O)Oc1cccc(C(=O)OCC[O-])c1, 51.9
[CH2]C(=O)Oc1cccc(C(=O)OCN)c1: [CH2-]C(=O)Oc1cccc(C(=O)OCN)c1, 53.1
[CH2]C(=O)Oc1cccc(C(=O)OCN(C)C)c1: [CH2-]C(=O)Oc1cccc(C(=O)OCN(C)C)c1, 53.5
[CH2]C(=O)Oc1cccc(C(=O)OCC(C)C)c1: [CH2-]C(=O)Oc1cccc(C(=O)OCC(C)C)c1, 54.1
[CH2]C(=O)OCOC(=O)c1cccc(S)c1: [CH2-]C(=O)OCOC(=O)c1cccc(S)c1, 54.2
[CH2]C(=O)Oc1cccc(C(=O)OCC(C)(C)C)c1: [CH2-]C(=O)Oc1cccc(C(=O)OCC(C)(C)C)c1, 54.3
[CH2]C(=O)Oc1cccc(C(=O)OCOC(C)=O)c1: [CH2-]C(=O)Oc1cccc(C(=O)OCOC(C)=O)c1, 55.1
[CH2]C(=O)Oc1cccc(C(=O)OCO)c1: [CH2-]C(=O)Oc1cccc(C(=O)OCO)c1, 55.5
[CH2]C(=O)Oc1cccc(C(=O)OCCO)c1: [CH2-]C(=O)Oc1cccc(C(=O)OCCO)c1, 56.4
[CH2]C(=O)Oc1cccc(C(=O)OCC=O)c1: [CH2-]C(=O)Oc1cccc(C(=O)OCC=O)c1, 57.3
[CH2]C(=O)Oc1cccc(C(=O)OCC(=O)O)c1: [CH2-]C(=O)Oc1cccc(C(=O)OCC(=O)O)c1, 58.6
CC(=O)OCOC(=O)c1cccc([S])c1: CC(=O)OCOC(=O)c1cccc([S-])c1, 61.8
[CH2]C(=O)Oc1cccc(C(=O)OCC(N)=O)c1: [CH2-]C(=O)Oc1cccc(C(=O)OCC(N)=O)c1, 62.9
CC(=O)Oc1cccc(C(=O)OCC([NH])=O)c1: CC(=O)Oc1cccc(C(=O)OCC([NH-])=O)c1, 75.1
CC(=O)Oc1cccc(C(=O)OCC([O])=O)c1: CC(=O)Oc1cccc(C(=O)OCC(=O)[O-])c1, 90.7